Distorted molecules, calculated positions (Å) and forces (eV/Å, ±0.009). Atoms in the order of the SMILES, hydrogens last

COBC[SiH3]

Energy above the relaxed shape: 2.116 eV

14
positions, forces
C 0.211 2.378 0.921 3.336 5.525 1.862
O -0.437 1.289 0.450 -0.945 0.574 1.145
B 0.195 0.618 -0.466 -5.673 -5.828 -0.274
C -0.774 -0.852 -0.872 2.164 3.039 -2.611
Si -0.091 -2.355 -0.068 2.054 1.042 -0.893
H 1.203 2.607 0.322 -1.813 -0.568 0.945
H -0.375 3.433 0.815 0.837 -2.767 0.371
H 0.635 2.325 2.050 -1.522 -0.283 -2.412
H 1.133 0.812 -0.916 3.893 1.097 -1.726
H -1.801 -0.670 -0.579 -0.190 0.096 0.106
H -0.727 -0.833 -2.069 -0.159 -0.484 2.467
H -0.902 -3.468 -0.445 -0.209 -1.066 -0.147
H 1.485 -2.467 -0.496 -1.948 -0.147 0.631
H -0.228 -2.083 1.354 0.176 -0.231 0.536

Bond to hydrogen, length, relaxed length, force on H away from its neighbour:
C1–H6 1.181 1.089 -2.112
C1–H7 1.211 1.087 -2.847
C1–H8 1.207 1.088 -2.778
B3–H9 1.058 1.201 4.386
C4–H10 1.083 1.091 0.225
C4–H11 1.198 1.092 -2.479
Si5–H12 1.428 1.476 0.988
Si5–H13 1.637 1.477 -2.030
Si5–H14 1.454 1.476 0.464

COCCOC(=O)OCP(C)C

Energy above the relaxed shape: 5.940 eV

27
positions, forces
C 2.294 1.207 -2.247 -2.369 9.722 -6.605
O 1.147 1.839 -1.686 2.683 0.399 3.406
C 1.634 2.092 -0.108 -3.226 -6.500 -5.969
C 0.519 2.613 0.447 -4.204 3.903 6.820
O -0.738 1.987 0.489 -0.172 -5.871 2.012
C -0.656 0.691 1.402 1.838 3.616 -0.817
O 0.357 0.545 2.131 -4.315 -0.393 -2.475
O -1.823 0.048 1.201 2.815 1.621 0.028
C -1.865 -1.204 1.886 5.682 -0.563 -2.273
P -1.392 -2.676 0.731 2.569 -0.066 4.280
C 0.152 -1.972 0.110 2.972 -3.067 -1.381
C -2.363 -2.370 -0.580 -5.120 0.907 -5.236
H 3.252 1.833 -2.153 -1.333 -0.795 -0.171
H 1.892 1.257 -3.461 1.834 -0.435 3.006
H 2.447 0.317 -2.032 1.133 -8.211 2.431
H 2.521 2.468 -0.028 4.833 3.273 0.062
H 1.738 1.065 0.141 0.195 -0.998 0.617
H 0.104 3.469 -0.001 0.788 1.945 -0.617
H 0.723 2.825 1.632 0.092 0.087 -2.652
H -2.805 -1.250 2.074 -5.890 -0.927 2.107
H -1.151 -1.105 2.699 -0.421 -0.599 0.386
H 0.693 -2.818 -0.621 -1.587 1.917 1.686
H 0.935 -1.886 0.898 -0.750 0.404 -0.486
H 0.052 -1.122 -0.542 -0.059 0.693 0.075
H -2.403 -1.335 -1.012 0.499 -0.601 0.542
H -3.486 -2.530 -0.322 1.774 -0.156 -0.383
H -2.145 -3.029 -1.502 -0.258 0.697 1.603

Bond to hydrogen, length, relaxed length, force on H away from its neighbour:
C1–H13 1.148 1.094 -1.560
C1–H14 1.280 1.085 -3.445
C1–H15 0.928 1.095 8.622
C3–H16 0.967 1.098 5.713
C3–H17 1.062 1.095 1.129
C4–H18 1.052 1.086 1.535
C4–H19 1.221 1.088 -2.543
C9–H20 0.960 1.088 6.226
C9–H21 1.087 1.089 -0.042
C11–H22 1.242 1.090 -2.989
C11–H23 1.114 1.089 -0.840
C11–H24 1.076 1.092 0.508
C12–H25 1.122 1.089 -0.781
C12–H26 1.163 1.088 -1.776
C12–H27 1.154 1.090 -1.727

FC[C@@H]1C[C@H]1/C=C\c1ccc(C(F)(F)F)cc1

Energy above the relaxed shape: 8.520 eV

29
positions, forces
F 2.212 -2.394 0.266 1.168 1.032 -1.120
C 1.870 -2.777 1.492 -5.155 -2.493 2.233
C 1.431 -1.590 2.440 8.860 -0.122 -5.507
C 0.411 -1.450 3.290 -6.242 -4.280 3.578
C 0.308 -0.639 1.980 3.777 0.203 7.609
C 0.527 0.720 2.418 -7.498 -5.111 -25.549
C 0.210 1.630 1.146 2.057 1.509 8.111
C -0.196 1.493 -0.218 0.097 -1.009 3.001
C -1.223 2.280 -0.660 -0.330 2.069 -0.243
C -1.628 2.011 -1.923 -3.800 -0.144 -6.448
C -1.189 0.910 -2.830 3.275 0.725 8.269
C -1.725 0.603 -4.108 4.153 6.051 -1.398
F -2.873 1.131 -4.283 -3.146 -1.441 -0.560
F -1.364 -0.502 -4.592 -1.120 -2.740 -1.016
F -0.957 1.587 -4.991 -0.295 -1.265 0.551
C -0.064 0.151 -2.149 -4.185 0.935 -4.372
C 0.306 0.409 -0.893 0.857 -0.093 0.134
H 2.589 -3.548 1.924 -0.672 1.415 -0.450
H 0.816 -3.343 1.316 2.206 0.588 0.534
H 2.457 -1.091 2.557 -1.679 -0.064 0.672
H -0.302 -2.431 3.398 1.607 2.423 -0.212
H 0.599 -1.021 4.279 -0.500 0.386 -0.603
H -0.107 -0.972 1.156 -2.762 -1.055 -3.465
H 0.764 1.101 3.117 5.402 8.234 16.327
H 0.246 2.704 1.592 -0.272 -1.508 -1.316
H -1.633 3.193 -0.106 0.736 -1.697 -0.720
H -2.491 2.657 -2.511 2.136 -1.351 2.077
H 0.253 -0.644 -2.763 0.942 -1.044 -0.091
H 1.042 -0.195 -0.404 0.380 -0.155 -0.027

Bond to hydrogen, length, relaxed length, force on H away from its neighbour:
C2–H18 1.139 1.088 -1.552
C2–H19 1.209 1.090 -2.276
C3–H20 1.147 1.081 -1.461
C4–H21 1.218 1.080 -2.912
C4–H22 1.094 1.081 -0.480
C5–H23 0.981 1.082 4.438
C6–H24 0.831 1.085 19.058
C7–H25 1.163 1.083 -1.905
C9–H26 1.144 1.082 -1.967
C10–H27 1.228 1.080 -3.207
C16–H28 1.053 1.080 1.124
C17–H29 1.070 1.081 0.336